Computed acidities (gas phase, 298.15 K, ±0.5 kcal/mol)

**ONc1cccnc1**

ion formed,atom,deprotonation enthalpy (kcal/mol)
O[N-]c1cccnc1,N,351.6
[O-]Nc1cccnc1,O,355.5

**NCc1ncccc1O**

ion formed,atom,deprotonation enthalpy (kcal/mol)
NCc1ncccc1[O-],O,343.7

**CSC(N)C(=O)OCF**

ion formed,atom,deprotonation enthalpy (kcal/mol)
CS[C-](N)C(=O)OCF,C,354.5

**C#Cc1ccc(S)o1**

ion formed,atom,deprotonation enthalpy (kcal/mol)
C#Cc1ccc([S-])o1,S,330.1
[C-]#Cc1ccc(S)o1,C,364.4

**CC1CC(S(C)(=O)=O)S1**

ion formed,atom,deprotonation enthalpy (kcal/mol)
[CH2-]S(=O)(=O)C1CC(C)S1,C,362.6
CC1C[C-](S(C)(=O)=O)S1,C,365.7